A distorted molecule, computed positions (Å) and forces (kcal/mol/Å, ±0.2). Atoms in the order of the SMILES, hydrogens last

**CC(=O)OC[C@H](O)[C@H](O)[Si](C)(C)C**

Energy above the relaxed shape: 166.1 kcal/mol

C1: at (-3.166, -1.687, -2.516); force (2.0, 160.3, 57.2)
C2: at (-1.748, -1.375, -2.139); force (133.2, -105.4, -81.5)
O3: at (-0.761, -1.042, -2.923); force (-106.6, 14.6, 67.2)
O4: at (-1.386, -2.262, -1.121); force (29.7, 77.1, 12.3)
C5: at (0.080, -2.211, -0.731); force (-9.2, -167.9, 3.5)
C6: at (0.559, -1.359, 0.403); force (39.0, -28.1, -55.3)
O7: at (-0.225, -1.477, 1.496); force (-90.3, -22.5, 7.1)
C8: at (0.546, -0.027, -0.106); force (-126.0, 135.5, -19.0)
O9: at (1.164, 0.293, -1.281); force (40.3, -2.3, -36.4)
Si10: at (0.989, 1.378, 1.058); force (-42.6, -7.4, 57.1)
C11: at (-0.524, 1.684, 2.330); force (143.0, -29.0, 80.7)
C12: at (1.094, 2.943, 0.160); force (111.5, 51.2, 43.2)
C13: at (2.585, 0.766, 1.885); force (-116.8, 3.8, -41.4)
H14: at (-3.553, -2.623, -2.594); force (-0.9, -65.3, -14.5)
H15: at (-3.352, -0.941, -3.333); force (-14.0, -25.5, 15.2)
H16: at (-3.632, -1.295, -1.497); force (-0.6, -10.1, -49.8)
H17: at (0.037, -3.463, -0.576); force (15.2, 71.8, 19.3)
H18: at (0.853, -2.277, -1.467); force (-10.4, 23.5, -33.5)
H19: at (1.724, -1.399, 0.493); force (-42.1, -35.2, 14.1)
H20: at (-1.188, -1.634, 1.044); force (74.1, 13.8, 46.4)
H21: at (-0.746, 0.354, -0.297); force (63.4, -28.4, 15.1)
H22: at (0.662, 0.109, -2.090); force (-3.5, -11.8, 12.2)
H23: at (-0.036, 2.412, 3.244); force (-52.7, -27.0, -65.4)
H24: at (-0.563, 0.729, 2.919); force (5.0, 10.7, -9.4)
H25: at (-1.437, 1.649, 1.878); force (-60.9, 33.2, -22.5)
H26: at (1.255, 3.867, 0.924); force (9.3, -52.0, -22.9)
H27: at (1.994, 2.984, -0.542); force (-36.7, 3.6, 12.7)
H28: at (0.232, 3.356, -0.158); force (-69.9, 12.3, -50.3)
H29: at (2.346, -0.101, 2.356); force (-1.9, -61.8, 27.6)
H30: at (2.924, 1.457, 2.467); force (45.8, 91.8, 94.3)
H31: at (3.188, 0.779, 1.106); force (73.4, -23.6, -83.2)